**Geometry (calculated, isolated molecules, Å, at the energy minimum)**

C#CC[C@H](C=C)N/C=C/CC(=O)O, C10H13NO2

26
C#CC[C@H](C=C)N/C=C/CC(=O)O C10H13NO2
H 2.563 1.424 2.303
O -2.239 -0.817 -2.784
H 1.093 -2.525 0.350
H 3.866 0.261 2.914
C -0.103 -1.829 1.926
C -2.427 0.369 -2.840
N 0.629 0.823 0.817
C -0.582 -1.924 3.029
H -1.152 2.015 -3.064
C -0.487 0.872 -1.357
H -0.300 -1.568 -0.141
C 0.491 -1.652 0.605
O -3.472 0.906 -3.505
C 3.014 0.442 2.276
C 2.550 -0.515 1.476
H -2.203 2.124 -1.677
H 3.035 -1.485 1.467
H -3.962 0.164 -3.880
H 0.163 0.134 -1.806
C -0.349 1.236 -0.076
H 0.333 0.877 1.780
H -1.032 1.964 0.346
C 1.376 -0.385 0.548
H 1.762 -0.314 -0.472
H -1.008 -2.033 3.995
C -1.558 1.438 -2.227

Rotational constants (GHz): 1.456, 0.351, 0.314

C#CC[C@H](C=C)N/C=C\CC(=O)O, C10H13NO2

26
C#CC[C@H](C=C)N/C=C\CC(=O)O C10H13NO2
C -0.558 1.007 2.139
O -0.483 -3.981 -0.888
H -0.687 2.274 0.438
C -1.235 0.070 -0.804
H 2.049 1.210 1.198
H -0.216 -4.431 -0.077
O 0.820 -2.426 0.049
H -0.664 1.788 2.886
C 0.099 -2.771 -0.859
C -0.286 -1.899 -2.021
H -2.399 -1.166 -2.018
H -1.214 -0.505 3.440
C 2.208 3.318 -1.225
C -0.046 1.464 0.795
H -0.577 -2.519 -2.864
H -2.068 0.729 -0.593
H -0.766 -1.051 1.731
C -0.863 -0.250 2.451
C -1.415 -0.982 -1.620
H 0.595 -1.314 -2.291
C 1.372 2.032 0.954
N -0.041 0.442 -0.226
H 2.534 3.831 -2.094
C 1.841 2.728 -0.240
H 0.612 -0.314 -0.065
H 1.389 2.716 1.803

Rotational constants (GHz): 1.143, 0.461, 0.398

C#CC[C@H](C=C)N/C=C\Cc1ccccc1, C15H17N

33
C#CC[C@H](C=C)N/C=C\Cc1ccccc1 C15H17N
C -1.188 -0.614 1.333
H -2.511 -1.770 0.131
C -0.991 -3.727 -0.596
C -0.535 -2.452 -0.269
H -1.541 -0.640 -0.778
H 1.681 2.888 -0.994
C -0.097 -4.745 -0.917
C 0.427 4.009 2.476
H -1.290 1.947 -3.844
C 0.642 3.213 -0.918
H -0.469 -5.730 -1.162
H -0.592 4.371 2.455
H 0.635 4.302 -0.891
C -0.739 2.309 -3.012
C -0.511 0.539 1.410
H -1.490 -1.076 2.263
H 2.797 -3.023 -0.586
C 0.841 -2.213 -0.266
H -0.968 3.072 0.497
H 1.894 2.795 1.586
H 1.967 -5.283 -1.167
C 1.269 -4.495 -0.919
C 1.735 -3.225 -0.592
H -2.055 -3.926 -0.594
C 0.876 3.167 1.548
H 1.063 4.357 3.277
C 0.053 2.680 0.395
C -0.102 2.740 -2.083
H -0.319 0.990 2.375
H 1.210 -1.231 0.003
N 0.067 1.223 0.340
H -0.251 0.891 -0.561
C -1.510 -1.343 0.061

Rotational constants (GHz): 0.898, 0.246, 0.225

C#CC[C@H](C=C)N/C=C/S(C)(=O)=O, C9H13NO2S

26
C#CC[C@H](C=C)N/C=C/S(C)(=O)=O C9H13NO2S
N 0.439 -0.880 -0.832
H -2.825 2.746 0.686
H 3.094 -1.176 -1.058
C 0.889 0.482 2.371
S -2.171 2.027 -1.461
H 0.386 -1.859 -1.057
H 1.228 1.461 2.055
H 1.731 0.543 -0.082
H 0.522 0.388 3.383
C 0.930 -0.562 1.548
C 2.683 -1.367 -0.066
C -0.836 1.170 -0.774
H -0.209 1.735 -0.103
H -1.325 -0.553 -1.849
C 2.066 -3.953 0.145
C 2.374 -2.791 0.060
H 0.584 -1.537 1.873
H -3.653 1.233 0.194
O -2.800 1.189 -2.445
H 3.437 -1.087 0.669
H -4.143 2.802 -0.515
H 1.820 -4.983 0.228
C -0.617 -0.101 -1.165
O -1.732 3.347 -1.815
C -3.315 2.214 -0.125
C 1.442 -0.487 0.136

Rotational constants (GHz): 1.462, 0.312, 0.286

C#CC[C@H](C=C)N/C=C/SC, C9H13NS

24
C#CC[C@H](C=C)N/C=C/SC C9H13NS
H 1.592 -1.429 1.468
N -0.329 -1.013 0.821
H -2.663 -4.029 -1.546
C -2.659 -0.748 0.228
H 0.816 1.493 0.918
C -2.687 -2.032 -0.472
C 3.863 1.582 0.462
H -1.312 0.801 0.809
H 4.863 1.865 0.784
S 2.988 0.964 1.916
H -0.385 1.762 -2.619
C -2.662 -3.095 -1.041
H 3.360 2.458 0.058
C -1.267 -0.102 0.196
H -0.414 -1.970 0.517
H -3.377 -0.068 -0.230
H 3.930 0.810 -0.300
C -0.872 0.278 -1.205
C 0.945 -0.616 1.164
C -0.663 1.531 -1.602
H -2.952 -0.902 1.267
C 1.411 0.643 1.223
H -0.759 -0.545 -1.902
H -0.766 2.362 -0.915

Rotational constants (GHz): 1.913, 0.412, 0.372

C#CC[C@H](C=C)N/C=C\c1ccco1, C12H13NO

27
C#CC[C@H](C=C)N/C=C\c1ccco1 C12H13NO
N 0.269 0.849 -0.393
C -0.473 -0.229 -2.478
H -2.024 2.005 -2.568
H 0.877 0.187 -4.040
H -0.375 0.468 0.285
H -1.405 2.788 -1.111
C -0.262 -0.981 3.284
H 0.037 -1.456 -4.115
O 0.122 -0.459 2.083
H 0.404 1.690 -2.275
C -3.347 0.470 -0.074
C 0.179 -0.516 -3.603
C -0.290 1.055 -1.719
C -2.584 1.097 -0.765
C 1.923 -1.350 3.056
C 2.128 -0.249 0.752
C 1.467 -0.692 1.950
C 1.567 0.404 -0.288
C 0.798 -1.536 3.917
H -1.300 -0.870 3.532
C -1.609 1.824 -1.577
H -4.034 -0.072 0.527
H 0.781 -2.017 4.879
H -1.163 -0.945 -2.044
H 2.937 -1.663 3.225
H 3.184 -0.462 0.697
H 2.193 0.661 -1.133

Rotational constants (GHz): 1.098, 0.418, 0.336